# Heats of reaction, calculated (gas phase, 298.15 K, ±0.03 eV)

{"reaction": "CC(=O)NCC(C)C1CC1 + ClCl (chlorine) -> CC(=O)NCC(CCl)C1CC1 + Cl (hydrogen chloride)", "heat_of_reaction_ev": -1.294, "delta_g_ev": -1.265}
{"reaction": "CC(=O)NCC(C)C1CC1 + [H][H] (hydrogen) -> CC(=O)NCC(C)C(C)C", "heat_of_reaction_ev": -1.554, "delta_g_ev": -1.194}
{"reaction": "CC(=O)NCC(C)C1CC1 + C (methane) -> CC1CC1 (methylcyclopropane) + CCCNC(C)=O", "heat_of_reaction_ev": 0.233, "delta_g_ev": 0.119}
{"reaction": "CC(=O)NCC(C)C1CC1 + C (methane) -> CCC1CC1 (ethylcyclopropane) + CCNC(C)=O", "heat_of_reaction_ev": 0.230, "delta_g_ev": 0.115}
{"reaction": "CC(=O)NCC(C)C1CC1 + O (water) -> CC(=O)O (acetic acid) + CC(CN)C1CC1", "heat_of_reaction_ev": 0.278, "delta_g_ev": 0.236}
{"reaction": "CC(=O)NCC(C)C1CC1 + [H][H] (hydrogen) -> CCCC(C)CNC(C)=O", "heat_of_reaction_ev": -1.516, "delta_g_ev": -1.163}
{"reaction": "CC(=O)NCC(C)C1CC1 + ClCl (chlorine) -> CC(CNC(=O)CCl)C1CC1 + Cl (hydrogen chloride)", "heat_of_reaction_ev": -1.188, "delta_g_ev": -1.132}
{"reaction": "CC(=O)NCC(C)C=O + [H][H] (hydrogen) -> CC(=O)NCC(C)CO", "heat_of_reaction_ev": -0.851, "delta_g_ev": -0.417}
{"reaction": "CC(=O)NCC(C)C=O + C (methane) -> CC (ethane) + CC(=O)NCCC=O", "heat_of_reaction_ev": 0.175, "delta_g_ev": 0.140}
{"reaction": "CC(=O)NCC(C)C=O + NO (hydroxylamine) -> CC(=O)NCC(C)C=NO + O (water)", "heat_of_reaction_ev": -0.537, "delta_g_ev": -0.471}
{"reaction": "CC(=O)NCC(C)C=O + ClCl (chlorine) -> CC(=O)NCC(C=O)CCl + Cl (hydrogen chloride)", "heat_of_reaction_ev": -1.183, "delta_g_ev": -1.153}
{"reaction": "CC(=O)NCC(C)C=O + ClCl (chlorine) -> CC(=O)NCC(C)(Cl)C=O + Cl (hydrogen chloride)", "heat_of_reaction_ev": -1.326, "delta_g_ev": -1.281}
{"reaction": "CC(=O)NCC(C)C=O + C (methane) -> CC=O (acetaldehyde) + CCCNC(C)=O", "heat_of_reaction_ev": 0.249, "delta_g_ev": 0.131}
{"reaction": "CC(=O)NCC(C)C=O + OO (hydrogen peroxide) -> CC(=O)NCC(C)C(=O)O + O (water)", "heat_of_reaction_ev": -3.839, "delta_g_ev": -3.777}
{"reaction": "CC(=O)NCC(C)C=O + C#N (hydrogen cyanide) -> CC(=O)NCC(C)C(O)C#N", "heat_of_reaction_ev": -0.781, "delta_g_ev": -0.207}
{"reaction": "CC(=O)NCC(C)CN + O (water) -> CC(=O)O (acetic acid) + CC(CN)CN", "heat_of_reaction_ev": 0.353, "delta_g_ev": 0.280}
{"reaction": "CC(=O)NCC(C)CN + ClCl (chlorine) -> CC(CN)CNC(=O)CCl + Cl (hydrogen chloride)", "heat_of_reaction_ev": -1.100, "delta_g_ev": -1.084}
{"reaction": "CC(=O)NCC(C)CN + C (methane) -> CC(C)CN + CNC(C)=O (N-methylacetamide)", "heat_of_reaction_ev": 0.312, "delta_g_ev": 0.148}
{"reaction": "CC(=O)NCC(C)CN + ClCl (chlorine) -> CC(=O)NCC(CN)CCl + Cl (hydrogen chloride)", "heat_of_reaction_ev": -1.250, "delta_g_ev": -1.221}